Deprotonation enthalpies, computed (isolated molecules, 298.15 K, from a machine-learned potential, ±2 kJ/mol):

O=C(CCO)N=Cc1ccccc1:

ion formed,atom,deprotonation enthalpy (kJ/mol)
O=C([CH-]CO)N=Cc1ccccc1,C,1465.5
O=C(CC[O-])N=Cc1ccccc1,O,1554.1

O=C(CCO)N=Cc1cccs1:

ion formed,atom,deprotonation enthalpy (kJ/mol)
O=C([CH-]CO)N=Cc1cccs1,C,1462.4
O=C(CC[O-])N=Cc1cccs1,O,1554.1